Computed proton affinities of CP(C)CCBr (gas phase, 298.15 K, machine-learned potential, ±1.8 kJ/mol)

ion formed,atom,proton affinity (kJ/mol)
C[PH+](C)CCBr,P,950